# Enthalpies of isomers (computed, gas phase, 298.15 K)

## C16H21ClN2O (±4 kJ/mol)

isomer	ΔH relative to the lowest isomer listed (kJ/mol)
Clc1ccncc1C[C@H]1C[C@H]2CC[C@H]3NCOC[C@@H]3[C@@H]12	77.7
C[C@H](CNC(C)(C)C)Oc1c(Cl)ncc2ccccc12	0.0

## C7H11BrO2 (±0.8 kJ/mol)

isomer	ΔH relative to the lowest isomer listed (kJ/mol)
CC(=O)O[C@H]1CC[C@@H](Br)C1	1.7
CC(=O)O[C@H]1CC[C@H](Br)C1	0.0

## C8H11NO (±0.8 kJ/mol)

isomer	ΔH relative to the lowest isomer listed (kJ/mol)
C#C[C@H]1CCC[C@@H](C=O)N1	4.0
C#C[C@H]1CCC[C@H](C=O)N1	0.0

## C6H7NO6 (±1 kJ/mol)

isomer	ΔH relative to the lowest isomer listed (kJ/mol)
COC(=O)C(=O)/C=C\[C@H](O)[N+](=O)[O-]	8.2
COC(=O)C(=O)/C=C/[C@H](O)[N+](=O)[O-]	0.0

## C7H17NO3S3Si (±1 kJ/mol)

isomer	ΔH relative to the lowest isomer listed (kJ/mol)
C[Si](C)(C)O[C@H]1CSC[C@@]1(S)S(N)(=O)=O	9.1
C[Si](C)(C)O[C@H]1CSC[C@]1(S)S(N)(=O)=O	0.0

## C3H5FO2 (±0.7 kJ/mol)

isomer	ΔH relative to the lowest isomer listed (kJ/mol)
O/C=C/OCF	16.7
O/C=C\OCF	0.0

## C15H26F3N3 (±1.3 kJ/mol)

isomer	ΔH relative to the lowest isomer listed (kJ/mol)
CN([C@H]1CCCNC1)[C@]12CCC[C@@H]1CCN(C(F)(F)F)C2	24.7
CN([C@H]1CCCNC1)[C@@]12CCC[C@H]1CCN(C(F)(F)F)C2	19.1
CN([C@H]1CCCNC1)[C@]12CCC[C@H]1CCN(C(F)(F)F)C2	0.0

## C10H11F2NO2 (±3 kJ/mol)

isomer	ΔH relative to the lowest isomer listed (kJ/mol)
C=CC(F)(F)c1c(OC)cncc1OC	266.3
O=CN(COc1ccccc1)CC(F)F	96.6
O=C(Cc1ccncc1)C[C@H](O)C(F)F	90.8
Nc1ccc(CC(=O)[C@H](O)C(F)F)cc1	68.7
Nc1ccc([C@H](O)C(=O)CC(F)F)cc1	64.2
CN(C)c1cccc(C(=O)OC(F)F)c1	62.5
O=C(CC(F)F)NCOc1ccccc1	58.4
CC(=O)[C@H](O)c1cccc(C(F)F)c1N	51.1
CC(=O)O[C@H](Cc1ccncc1)C(F)F	47.0
CC(=O)O[C@H](CC(F)F)c1ccncc1	44.0
CC(C)c1ncc(C(F)F)cc1C(=O)O	18.7
COC(=O)c1cc(C(N)(F)F)ccc1C	0.0